Proton affinities, computed (isolated molecules, 298.15 K, ±0.02 eV)

N#CCCC(=O)SCC(N)=O

ion formed	atom	proton affinity (eV)
N#CCCC(=O)SCC(N)=[OH+]	O	9.369
N#CCCC(=O)[SH+]CC(N)=O	S	8.287
[NH+]#CCCC(=O)SCC(N)=O	N	8.220

N#CCCC(=O)SCc1ccc(C(F)(F)F)cc1

ion formed	atom	proton affinity (eV)
[NH+]#CCCC(=O)SCc1ccc(C(F)(F)F)cc1	N	8.665
N#CCCC(=[OH+])SCc1ccc(C(F)(F)F)cc1	O	8.565
N#CCCC(=O)[SH+]Cc1ccc(C(F)(F)F)cc1	S	8.077

N#CCCSC(=O)CC(F)F

ion formed	atom	proton affinity (eV)
N#CCCSC(=[OH+])CC(F)F	O	8.449
N#CCC[SH+]C(=O)CC(F)F	S	7.825

N#CCCSC(=O)CC=O

ion formed	atom	proton affinity (eV)
N#CCCSC(=O)CC=[OH+]	O	8.792
N#CCCSC(=[OH+])CC=O	O	8.758
N#CCC[SH+]C(=O)CC=O	S	7.873

N#CCSC(=O)CCC(=O)O

ion formed	atom	proton affinity (eV)
N#CCSC(=[OH+])CCC(=O)O	O	8.834
N#CCSC(=O)CCC(O)=[OH+]	O	8.762
[NH+]#CCSC(=O)CCC(=O)O	N	8.503
N#CCSC(=O)CCC(=O)[OH2+]	O	8.106
N#CC[SH+]C(=O)CCC(=O)O	S	7.930

N#CCSC(=O)CCF

ion formed	atom	proton affinity (eV)
N#CCSC(=[OH+])CCF	O	8.313
[NH+]#CCSC(=O)CCF	N	8.262
N#CC[SH+]C(=O)CCF	S	7.712

N#Cc1ccc(CC(=O)SCCC(=O)O)cc1

ion formed	atom	proton affinity (eV)
N#Cc1ccc(CC(=[OH+])SCCC(=O)O)cc1	O	8.765
[NH+]#Cc1ccc(CC(=O)SCCC(=O)O)cc1	N	8.479
N#Cc1ccc(CC(=O)[SH+]CCC(=O)O)cc1	S	8.392

NC(=O)CSC(=O)CC1CC1

ion formed	atom	proton affinity (eV)
NC(=[OH+])CSC(=O)CC1CC1	O	9.415
NC(=O)C[SH+]C(=O)CC1CC1	S	8.471

NCC(=O)SCB(O)O

ion formed	atom	proton affinity (eV)
[NH3+]CC(=O)SCB(O)O	N	9.437
NCC(=[OH+])SCB(O)O	O	9.222
NCC(=O)[SH+]CB(O)O	S	8.384

NCCC(=O)SCOc1ccccc1

ion formed	atom	proton affinity (eV)
[NH3+]CCC(=O)SCOc1ccccc1	N	9.760
NCCC(=O)[SH+]COc1ccccc1	S	8.491

NCSC(=O)CC(=O)O

ion formed	atom	proton affinity (eV)
[NH3+]CSC(=O)CC(=O)O	N	9.473

O=C(CBr)SCc1ccc(F)cc1

ion formed	atom	proton affinity (eV)
[OH+]=C(CBr)SCc1ccc(F)cc1	O	8.627
O=C(CBr)[SH+]Cc1ccc(F)cc1	S	8.153